## Vibrations (computed, isolated molecules, harmonic)

### O=C(N[C@@H]1CC[C@H]2CNCS[C@@H]2C1)c1ccnnn1, C12H17N5OS

Vibrational wavenumbers, cm⁻¹: 20, 31, 39, 71, 97, 132, 154, 158, 188, 215, 261, 284, 329, 333, 340, 351, 376, 395, 424, 444, 465, 483, 495, 567, 589, 606, 683, 686, 720, 742, 766, 787, 818, 831, 863, 882, 891, 895, 915, 956, 964, 974, 1016, 1019, 1020, 1038, 1059, 1072, 1084, 1113, 1126, 1142, 1151, 1156, 1168, 1180, 1198, 1207, 1228, 1264, 1280, 1292, 1302, 1305, 1320, 1324, 1345, 1352, 1365, 1378, 1386, 1396, 1396, 1414, 1429, 1471, 1486, 1490, 1495, 1504, 1506, 1564, 1580, 1622, 1745, 2996, 3004, 3014, 3017, 3022, 3026, 3054, 3056, 3071, 3082, 3084, 3094, 3127, 3204, 3231, 3521, 3583
Zero-point energy: 186.4 kcal/mol
Entropy at 298.15 K (vibrations below 60 cm^-1 counted as 60): 545.3 J/(mol K)
Rotational constants (GHz): 1.051, 0.127, 0.119

### O=C(N[C@@H]1CC[C@H]2CNCS[C@H]2C1)c1ccnnn1, C12H17N5OS

Vibrational wavenumbers, cm⁻¹: 22, 30, 45, 72, 102, 131, 141, 160, 194, 232, 264, 284, 305, 331, 340, 363, 378, 429, 434, 447, 468, 498, 542, 584, 607, 672, 683, 687, 705, 728, 742, 792, 802, 818, 848, 878, 883, 895, 898, 944, 968, 974, 989, 1017, 1020, 1032, 1053, 1071, 1084, 1096, 1113, 1122, 1149, 1152, 1170, 1185, 1205, 1218, 1249, 1266, 1272, 1282, 1300, 1315, 1328, 1334, 1340, 1346, 1361, 1367, 1393, 1398, 1409, 1418, 1429, 1471, 1485, 1488, 1490, 1500, 1503, 1564, 1580, 1621, 1746, 2984, 3008, 3017, 3025, 3031, 3036, 3050, 3068, 3080, 3081, 3083, 3095, 3126, 3203, 3230, 3530, 3584
Zero-point energy: 186.5 kcal/mol
Entropy at 298.15 K (vibrations below 60 cm^-1 counted as 60): 542.6 J/(mol K)
Rotational constants (GHz): 1.135, 0.132, 0.131

### O=C(N[C@@H]1CC[C@@H]2CSN[C@H]21)c1cccc2ccccc12, C17H18N2OS

Vibrational wavenumbers, cm⁻¹: 18, 32, 44, 66, 95, 100, 146, 160, 167, 176, 204, 227, 280, 315, 362, 395, 412, 433, 464, 470, 478, 492, 517, 522, 551, 594, 598, 615, 651, 666, 683, 725, 742, 763, 777, 798, 806, 815, 823, 870, 884, 903, 918, 936, 938, 971, 979, 992, 994, 1004, 1021, 1041, 1051, 1070, 1085, 1088, 1113, 1143, 1153, 1162, 1174, 1179, 1184, 1201, 1220, 1225, 1235, 1239, 1259, 1280, 1295, 1302, 1317, 1319, 1343, 1366, 1371, 1393, 1399, 1407, 1426, 1440, 1471, 1492, 1496, 1499, 1514, 1527, 1554, 1626, 1635, 1669, 1724, 2999, 3008, 3023, 3052, 3070, 3081, 3111, 3134, 3138, 3175, 3178, 3186, 3188, 3203, 3204, 3230, 3466, 3618
Zero-point energy: 202.1 kcal/mol
Entropy at 298.15 K (vibrations below 60 cm^-1 counted as 60): 564.0 J/(mol K)
Rotational constants (GHz): 0.671, 0.121, 0.118

### O=C(N[C@@H]1CC[C@@H]2NCCCCC[C@H]21)N1CN[C@H]2CCC[C@@H]21, C17H30N4O

Vibrational wavenumbers, cm⁻¹: 16, 26, 39, 66, 85, 90, 96, 123, 124, 179, 195, 221, 233, 234, 251, 268, 292, 298, 330, 359, 368, 408, 418, 448, 467, 485, 492, 508, 542, 559, 595, 608, 636, 682, 700, 748, 756, 770, 782, 788, 800, 844, 852, 883, 886, 900, 911, 914, 921, 958, 971, 981, 984, 997, 1007, 1016, 1024, 1036, 1043, 1055, 1081, 1088, 1108, 1116, 1118, 1138, 1142, 1168, 1173, 1184, 1191, 1192, 1200, 1208, 1216, 1233, 1239, 1249, 1251, 1268, 1272, 1277, 1286, 1292, 1301, 1302, 1309, 1318, 1323, 1334, 1338, 1344, 1355, 1366, 1369, 1374, 1375, 1392, 1396, 1401, 1402, 1405, 1415, 1424, 1428, 1472, 1478, 1482, 1487, 1492, 1494, 1499, 1500, 1505, 1510, 1515, 1522, 1534, 1553, 1733, 2946, 2984, 2998, 3005, 3010, 3014, 3015, 3017, 3038, 3041, 3050, 3052, 3054, 3059, 3060, 3063, 3070, 3075, 3076, 3085, 3092, 3096, 3099, 3112, 3115, 3130, 3143, 3486, 3549, 3620
Zero-point energy: 296.7 kcal/mol
Entropy at 298.15 K (vibrations below 60 cm^-1 counted as 60): 611.1 J/(mol K)
Rotational constants (GHz): 0.519, 0.139, 0.135